**Enthalpies of isomers, calculated (isolated molecules, 298.15 K)**

C6H12N4O3S (±3 kJ/mol):

isomer                                            ΔH relative to the lowest isomer listed (kJ/mol)
N#C[C@@H]1C[C@@H](N)[C@@H](O)[C@H](S(N)(=O)=O)N1  0.0
CS(=O)(=O)CCn1cnc(OCN)n1                          45.8

C9H14F3N5O4Si (±1.3 kJ/mol):

isomer                                                      ΔH relative to the lowest isomer listed (kJ/mol)
C[Si](C)(C)[C@@H](COC(F)(F)F)c1cnn(/C(=N\O)[N+](=O)[O-])n1  0.0
C[Si](C)(C)[C@@H](COC(F)(F)F)c1cnn(/C(=N/O)[N+](=O)[O-])n1  3.8

C5H10OS (±1.4 kJ/mol):

isomer        ΔH relative to the lowest isomer listed (kJ/mol)
CO/C=C/CSC    136.7
CCCC(=S)OC    66.6
CC(C)CC(=O)S  0.0
C=CCCSCO      115.1

C13H13N (±1 kJ/mol):

isomer                              ΔH relative to the lowest isomer listed (kJ/mol)
C=C(C)[C@@H]1C[C@H]1c1ccc(C#N)cc1   0.0
C=C(C)[C@@H]1C[C@@H]1c1ccc(C#N)cc1  2.4

C13H17NO (±1 kJ/mol):

isomer                      ΔH relative to the lowest isomer listed (kJ/mol)
COc1ccc(/C=C/C=C/N(C)C)cc1  0.0
COc1ccc(/C=C\C=C\N(C)C)cc1  7.9
COc1ccc(/C=C/C=C\N(C)C)cc1  18.2
COc1ccc(/C=C\C=C/N(C)C)cc1  26.0

C9H14BNO3 (±3 kJ/mol):

isomer                        ΔH relative to the lowest isomer listed (kJ/mol)
Cc1ccc([C@@](N)(O)CB(O)O)cc1  0.0
COCc1ccc([C@@H](N)B(O)O)cc1   110.8